Computed effects of one substituent (isolated molecules, 298.15 K, ±0.5 kcal/mol)

**Bond dissociation enthalpy**

| substituent | molecule | product | bond dissociation enthalpy (kcal/mol) |
| --- | --- | --- | --- |
| 4-nitrophenyl | COC(O)(CCF)c1ccc([N+](=O)[O-])cc1 | C[O] + O=[N+]([O-])c1ccc([C](O)CCF)cc1 | 77.3 |
| 4-(trifluoromethyl)phenyl | COC(O)(CCF)c1ccc(C(F)(F)F)cc1 | C[O] + O[C](CCF)c1ccc(C(F)(F)F)cc1 | 78.7 |
| methylthio | COC(O)(CCF)SC | C[O] + CS[C](O)CCF | 87.1 |
| fluoromethyl | COC(O)(CF)CCF | C[O] + O[C](CF)CCF | 88.8 |
| H | COC(O)CCF | C[O] + O[CH]CCF | 90.3 |
| methoxy | COC(O)(CCF)OC | C[O] + CO[C](O)CCF | 93.1 |

**Deprotonation enthalpy**

| substituent | molecule | product | deprotonation enthalpy (kcal/mol) |
| --- | --- | --- | --- |
| nitro | C#CC(N)C(=O)NC[N+](=O)[O-] | C#CC(N)C(=O)N[CH-][N+](=O)[O-] | 342.2 |
| acetyl | C#CC(N)C(=O)NCC(C)=O | C#CC(N)C(=O)N[CH-]C(C)=O | 349.5 |
| formyl | C#CC(N)C(=O)NCC=O | C#CC(N)C(=O)N[CH-]C=O | 350.1 |
| carboxy | C#CC(N)C(=O)NCC(=O)O | C#CC(N)C(=O)N[CH-]C(=O)O | 354.8 |
| methoxycarbonyl | C#CC(N)C(=O)NCC(=O)OC | C#CC(N)C(=O)N[CH-]C(=O)OC | 356.9 |
| methylsulfonyl | C#CC(N)C(=O)NCS(C)(=O)=O | C#CC(N)C(=O)N[CH-]S(C)(=O)=O | 358.2 |
| carbamoyl | C#CC(N)C(=O)NCC(N)=O | C#CC(N)C(=O)N[CH-]C(N)=O | 359.6 |
| cyano | C#CC(N)C(=O)NCC#N | C#CC(N)C(=O)N[CH-]C#N | 360.9 |

**Proton affinity**

| substituent | molecule | product | proton affinity (kcal/mol) |
| --- | --- | --- | --- |
| cyano | N#CCC(=O)Nc1cccc(C=O)c1 | N#CCC(=[OH+])Nc1cccc(C=O)c1 | 200.5 |
| trifluoromethyl | O=Cc1cccc(NC(=O)CC(F)(F)F)c1 | O=Cc1cccc(NC(=[OH+])CC(F)(F)F)c1 | 201.4 |
| chloro | O=Cc1cccc(NC(=O)CCl)c1 | O=Cc1cccc(NC(=[OH+])CCl)c1 | 202.2 |
| bromo | O=Cc1cccc(NC(=O)CBr)c1 | O=Cc1cccc(NC(=[OH+])CBr)c1 | 203.3 |
| methylsulfonyl | CS(=O)(=O)CC(=O)Nc1cccc(C=O)c1 | CS(=O)(=O)CC(=[OH+])Nc1cccc(C=O)c1 | 205.9 |
| hydroxy | O=Cc1cccc(NC(=O)CO)c1 | O=Cc1cccc(NC(=[OH+])CO)c1 | 208.0 |
| mercapto | O=Cc1cccc(NC(=O)CS)c1 | O=Cc1cccc(NC(=[OH+])CS)c1 | 208.1 |
| methyl | CCC(=O)Nc1cccc(C=O)c1 | CCC(=[OH+])Nc1cccc(C=O)c1 | 209.6 |
| methoxy | COCC(=O)Nc1cccc(C=O)c1 | COCC(=[OH+])Nc1cccc(C=O)c1 | 209.8 |
| carboxy | O=Cc1cccc(NC(=O)CC(=O)O)c1 | O=Cc1cccc(NC(=[OH+])CC(=O)O)c1 | 210.8 |
| ethyl | CCCC(=O)Nc1cccc(C=O)c1 | CCCC(=[OH+])Nc1cccc(C=O)c1 | 211.1 |
| isopropyl | CC(C)CC(=O)Nc1cccc(C=O)c1 | CC(C)CC(=[OH+])Nc1cccc(C=O)c1 | 211.9 |
| acetoxy | CC(=O)OCC(=O)Nc1cccc(C=O)c1 | CC(=O)OCC(=[OH+])Nc1cccc(C=O)c1 | 212.1 |
| tert-butyl | CC(C)(C)CC(=O)Nc1cccc(C=O)c1 | CC(C)(C)CC(=[OH+])Nc1cccc(C=O)c1 | 212.9 |
| cyclopropyl | O=Cc1cccc(NC(=O)CC2CC2)c1 | O=Cc1cccc(NC(=[OH+])CC2CC2)c1 | 213.6 |
| acetyl | CC(=O)CC(=O)Nc1cccc(C=O)c1 | CC(=O)CC(=[OH+])Nc1cccc(C=O)c1 | 213.6 |
| amino | NCC(=O)Nc1cccc(C=O)c1 | NCC(=[OH+])Nc1cccc(C=O)c1 | 216.0 |
| hydroxymethyl | O=Cc1cccc(NC(=O)CCO)c1 | O=Cc1cccc(NC(=[OH+])CCO)c1 | 216.0 |
| carbamoyl | NC(=O)CC(=O)Nc1cccc(C=O)c1 | NC(=O)CC(=[OH+])Nc1cccc(C=O)c1 | 216.5 |
| acetamido | CC(=O)NCC(=O)Nc1cccc(C=O)c1 | CC(=O)NCC(=[OH+])Nc1cccc(C=O)c1 | 217.5 |